Enthalpies of isomers (calculated, isolated molecules, 298.15 K):

C15H19NS2 (±0.3 kcal/mol)

| isomer | enthalpy above the lowest of these (kcal/mol) |
| --- | --- |
| C(=C\[C@@H]1CC[C@@H]2SCN[C@@H]2SC1)/c1ccccc1 | 0.0 |
| C(=C/[C@@H]1CC[C@H]2SCN[C@H]2SC1)/c1ccccc1 | 0.5 |
| C(=C\[C@@H]1CC[C@@H]2SCN[C@H]2SC1)/c1ccccc1 | 0.7 |
| C(=C/[C@@H]1CC[C@@H]2SCN[C@H]2SC1)/c1ccccc1 | 2.3 |

C10H10FNO (±0.2 kcal/mol)

| isomer | enthalpy above the lowest of these (kcal/mol) |
| --- | --- |
| NC(=O)c1cccc(/C=C/CF)c1 | 0.0 |
| NC(=O)c1cccc(/C=C\CF)c1 | 1.1 |

C8H14O3S (±0.2 kcal/mol)

| isomer | enthalpy above the lowest of these (kcal/mol) |
| --- | --- |
| C=C(C)[C@@H](O)CC(=O)C[S@@](C)=O | 0.0 |
| C=C(C)[C@@H](O)CC(=O)C[S@](C)=O | 0.0 |

C14H23N3O2S2 (±0.3 kcal/mol)

| isomer | enthalpy above the lowest of these (kcal/mol) |
| --- | --- |
| CC(=O)[C@@H]1[C@@H]2SCC[C@H]2CCN1C(=O)N[C@H]1NCCCS1 | 0.0 |
| CC(=O)[C@@H]1[C@@H]2SCC[C@H]2CCN1C(=O)N[C@@H]1NCCCS1 | 1.9 |
| CC(=O)[C@@H]1[C@H]2SCC[C@@H]2CCN1C(=O)N[C@@H]1NCCCS1 | 2.8 |
| CC(=O)[C@@H]1[C@@H]2SCC[C@@H]2CCN1C(=O)N[C@H]1NCCCS1 | 3.7 |

C14H28N2O3S2 (±0.3 kcal/mol)

| isomer | enthalpy above the lowest of these (kcal/mol) |
| --- | --- |
| N[C@@]1(NS(=O)(=O)[C@@H]2CCCCCCS2)CCC[C@H](CO)C1 | 0.0 |
| N[C@@]1(NS(=O)(=O)[C@H]2CCCCCCS2)CCC[C@@H](CO)C1 | 6.1 |
| N[C@@]1(NS(=O)(=O)[C@@H]2CCCCCCS2)CCC[C@@H](CO)C1 | 6.8 |
| N[C@@]1(NS(=O)(=O)[C@H]2CCCCCCS2)CCC[C@H](CO)C1 | 6.8 |

C12H17NS (±0.2 kcal/mol)

| isomer | enthalpy above the lowest of these (kcal/mol) |
| --- | --- |
| CSc1cccc(/C=C/CN(C)C)c1 | 0.0 |
| CSc1cccc(/C=C\CN(C)C)c1 | 1.0 |

C14H20N2O7 (±1 kcal/mol)

| isomer | enthalpy above the lowest of these (kcal/mol) |
| --- | --- |
| COC(=O)[C@@H]1C[C@@H](C(N)=O)[C@@H](C(N)=O)C[C@@](C=O)(C(=O)OC)C1 | 0.0 |
| C[C@@]1(NC(=O)CC(=O)O)CC[C@@]1(CC1(C(=O)O)CCC1)[N+](=O)[O-] | 84.4 |

C8H13F2N (±0.5 kcal/mol)

| isomer | enthalpy above the lowest of these (kcal/mol) |
| --- | --- |
| C=C[C@@H]1CC[C@@H](C(F)F)NC1 | 0.0 |
| FC(F)[C@@H]1C[C@H]2NCCC[C@H]21 | 3.6 |
| FC(F)[C@@H]1C[C@H]2CNCC[C@H]21 | 5.8 |
| CC(C)(C)/N=C/C=C/C(F)F | 6.6 |
| C=C(C)CN(C)/C=C/C(F)F | 16.6 |